Calculated geometry and vibrations (gas phase, Å, at the energy minimum)

**CC(=O)[C@@H]1CC[C@H](Cl)C1=O, C7H9ClO2**

Frequencies (harmonic, cm-1): 41, 66, 141, 152, 166, 226, 287, 323, 366, 430, 475, 544, 594, 623, 668, 740, 823, 882, 890, 942, 974, 992, 1036, 1080, 1091, 1134, 1165, 1194, 1201, 1229, 1279, 1300, 1323, 1347, 1352, 1400, 1477, 1484, 1486, 1508, 1773, 1809, 3045, 3059, 3062, 3077, 3080, 3119, 3135, 3142, 3169
Zero-point energy: 94.2 kcal/mol
Entropy at 298.15 K (vibrations below 60 cm^-1 counted as 60): 413.1 J/(mol K)
Rotational constants (GHz): 1.861, 0.819, 0.701

19
CC(=O)[C@@H]1CC[C@H](Cl)C1=O C7H9ClO2
H 0.0310 1.9815 -2.2772
C -0.0632 1.1431 -1.5927
O 1.6135 -1.5690 -0.0398
H 2.0740 0.8269 -1.5884
C -1.0621 -0.5475 0.9816
H -0.9471 0.5665 -1.8642
H 0.5951 2.3299 0.0974
C 0.1815 0.2871 0.6567
H -1.7655 -2.2827 1.9980
H -1.1317 1.9425 0.1359
C -0.8590 -1.6899 1.9325
C -0.1471 1.5614 -0.1198
H -0.0170 -2.2976 1.6031
O -2.1313 -0.2804 0.4852
H 0.7294 0.4485 1.5859
C 1.0774 -0.5241 -0.2899
H -0.6044 -1.2929 2.9163
C 1.1555 0.2370 -1.6137
Cl 1.2710 -0.8404 -3.0069

**O=C(O)CC(=O)/C=C\CS, C6H8O3S**

Frequencies (harmonic, cm-1): 4, 43, 46, 77, 153, 194, 273, 300, 337, 359, 408, 462, 494, 637, 650, 696, 755, 780, 834, 851, 888, 916, 962, 988, 1013, 1066, 1107, 1209, 1224, 1270, 1278, 1280, 1360, 1423, 1450, 1467, 1480, 1658, 1720, 1838, 2706, 3052, 3090, 3101, 3158, 3174, 3186, 3473
Zero-point energy: 84.2 kcal/mol
Entropy at 298.15 K (vibrations below 60 cm^-1 counted as 60): 437.4 J/(mol K)
Rotational constants (GHz): 3.032, 0.466, 0.420

18
O=C(O)CC(=O)/C=C\CS C6H8O3S
H -0.3848 1.1172 -3.3865
S 0.5046 2.8545 -2.0786
H 0.4817 2.7982 -0.7421
C -0.1790 1.1837 -2.3203
H 0.0219 -2.2809 1.0530
H 1.6840 -1.2304 -0.6149
O -0.6820 0.7452 0.4968
H -1.1063 1.0995 -1.7665
O -1.6555 -0.1585 2.7596
O -0.8933 -2.1147 3.4752
H 1.5613 -0.0938 -2.6826
C 0.8236 0.1536 -1.9285
H 1.1147 -1.2521 1.9203
C 0.1072 -1.2889 1.4972
C 0.0352 -0.2450 0.4068
C 0.9148 -0.4807 -0.7479
C -0.8669 -1.2268 2.6693
H -1.4812 0.4199 1.9896

**C[Si](C)(C)[C@@H]1NC[C@H]1S(C)(=O)=O, C7H17NO2SSi**

Frequencies (harmonic, cm-1): 27, 42, 64, 103, 126, 138, 151, 161, 173, 176, 192, 196, 211, 236, 239, 302, 341, 351, 392, 502, 516, 566, 630, 681, 688, 706, 711, 748, 767, 771, 810, 866, 867, 875, 919, 949, 965, 976, 1007, 1019, 1047, 1082, 1152, 1177, 1184, 1262, 1270, 1284, 1287, 1298, 1311, 1341, 1351, 1367, 1378, 1458, 1462, 1462, 1463, 1463, 1470, 1471, 1480, 1514, 3004, 3026, 3027, 3027, 3036, 3059, 3094, 3106, 3108, 3109, 3111, 3113, 3114, 3116, 3165, 3171, 3524
Zero-point energy: 150.3 kcal/mol
Entropy at 298.15 K (vibrations below 60 cm^-1 counted as 60): 530.8 J/(mol K)
Rotational constants (GHz): 1.190, 0.474, 0.418

29
C[Si](C)(C)[C@@H]1NC[C@H]1S(C)(=O)=O C7H17NO2SSi
C 1.2109 0.4787 -1.9044
H -2.0141 3.3894 -2.5208
H 0.7833 0.3226 -2.8975
H 0.4271 1.5189 -0.1004
S -1.4403 1.3884 -1.5038
N 1.4698 -0.7744 -1.1587
O -1.8048 0.5763 -2.6299
C 0.8336 -2.8582 1.4764
H -0.7608 3.6355 -1.2730
O -2.3359 1.5030 -0.3878
C 0.1163 0.8308 -0.8851
C 0.1366 -0.6647 -0.4701
H 0.9209 -3.1778 2.5157
H 1.8231 -2.9214 1.0216
H 1.5095 -0.2529 3.2534
H -0.3229 2.9468 -2.8750
H 1.5493 -1.5898 -1.7523
C -1.5542 -0.9927 2.0530
H 2.2868 0.1073 1.7101
H 0.1782 -3.5655 0.9659
Si 0.1714 -1.1170 1.3616
H 0.9156 1.0769 2.2685
C 1.3268 0.0670 2.2265
H -1.9788 -0.0067 1.8589
H -0.6548 -1.1924 -1.0158
H 2.0639 1.1527 -1.9613
C -1.0843 3.0120 -2.1018
H -2.2152 -1.7300 1.5955
H -1.5572 -1.1631 3.1307